## Bond dissociation enthalpy by substituent (calculated, gas phase, 298.15 K, from a machine-learned potential, ±2 kJ/mol)

| substituent | molecule | product | bond dissociation enthalpy (kJ/mol) |
| --- | --- | --- | --- |
| tert-butyl | CC(C)(C)CC(=O)CBr | CC(C)(C)C[C]=O + [CH2]Br | 335 |
| methyl | CCC(=O)CBr | CC[C]=O + [CH2]Br | 339 |
| ethyl | CCCC(=O)CBr | CCC[C]=O + [CH2]Br | 340 |
| cyclopropyl | O=C(CBr)CC1CC1 | O=[C]CC1CC1 + [CH2]Br | 340 |
| aminomethyl | NCCC(=O)CBr | NCC[C]=O + [CH2]Br | 342 |
| fluoro | O=C(CF)CBr | O=[C]CF + [CH2]Br | 342 |
| acetyl | CC(=O)CC(=O)CBr | CC(=O)C[C]=O + [CH2]Br | 344 |
| methylthio | CSCC(=O)CBr | CSC[C]=O + [CH2]Br | 345 |

| substituent | molecule | product | bond dissociation enthalpy (kJ/mol) |
| --- | --- | --- | --- |
| methoxy | COCOC(=O)C(O)SC | COC[O] + CSC(O)[C]=O | 410 |
| cyano | CSC(O)C(=O)OCC#N | CSC(O)[C]=O + N#CC[O] | 423 |
| tert-butyl | CSC(O)C(=O)OCC(C)(C)C | CSC(O)[C]=O + CC(C)(C)C[O] | 423 |
| ethynyl | C#CCOC(=O)C(O)SC | C#CC[O] + CSC(O)[C]=O | 424 |
| aminomethyl | CSC(O)C(=O)OCCN | CSC(O)[C]=O + NCC[O] | 425 |
| vinyl | C=CCOC(=O)C(O)SC | C=CC[O] + CSC(O)[C]=O | 426 |
| cyclopropyl | CSC(O)C(=O)OCC1CC1 | CSC(O)[C]=O + [O]CC1CC1 | 427 |
| dimethylamino | CSC(O)C(=O)OCN(C)C | CSC(O)[C]=O + CN(C)C[O] | 429 |